Isomers, computed (gas phase, 298.15 K)

C7H8N2O2 (±0.9 kJ/mol)

| isomer | enthalpy above the lowest of these (kJ/mol) |
| --- | --- |
| C#CC[C@H]1C(=O)N[C@H]1C(N)=O | 3.3 |
| C#CC[C@H]1C(=O)N[C@@H]1C(N)=O | 0.0 |

C12H17N3O3S2 (±1.3 kJ/mol)

| isomer | enthalpy above the lowest of these (kJ/mol) |
| --- | --- |
| COC(=O)[C@H]1C[C@H](Sc2nnsn2)CO[C@H]2C[C@H](C)[C@H]21 | 13.2 |
| COC(=O)[C@H]1C[C@H](Sc2nnsn2)CO[C@H]2C[C@H](C)[C@@H]21 | 16.9 |
| COC(=O)[C@H]1C[C@H](Sc2nnsn2)CO[C@@H]2C[C@@H](C)[C@@H]21 | 0.0 |
| COC(=O)[C@H]1C[C@H](Sc2nnsn2)CO[C@H]2C[C@@H](C)[C@H]21 | 27.8 |

C5H8O5S (±2 kJ/mol)

| isomer | enthalpy above the lowest of these (kJ/mol) |
| --- | --- |
| CS(=O)(=O)[C@H]1C[C@@H](O)OC1=O | 0.0 |
| CS(=O)(=O)C(=O)/C=C/C(O)O | 140.9 |

C8H10O4S (±2 kJ/mol)

| isomer | enthalpy above the lowest of these (kJ/mol) |
| --- | --- |
| C=C[C@H](S/C=C\OC(C)=O)C(=O)O | 0.0 |
| CS(=O)(=O)[C@H](O)/C=C/c1ccco1 | 84.1 |
| CS(=O)(=O)COc1cccc(O)c1 | 26.8 |
| CC#CCOC(=O)/C=C/S(C)(=O)=O | 191.9 |
| CS(=O)(=O)c1cccc(OCO)c1 | 11.7 |